Calculated tautomeric equilibria (isolated molecules, 298.15 K, ±1.5 kJ/mol)

tautomer A: tautomer B; ΔH (A to B) (kJ/mol); ΔG (A to B) (kJ/mol)
- O=C(NCS)OCS: OC(=NCS)OCS; 82.2; 82.7